**Calculated bonds broken and formed (gas phase, 298.15 K, bond dissociation enthalpies in kcal/mol, ±0.5 kcal/mol)**

C#CCOC(=O)CO + methane (C) -> C#CCOC(=O)C(C)O + hydrogen ([H][H])
Broken: C-H in C#CCOC(=O)CO 84.5, C-H in methane (C) 104.7
Formed: C-C in C#CCOC(=O)C(C)O 76.2, H-H in hydrogen ([H][H]) 104.1
ΔH = 189.2 - 180.3 = 8.9 kcal/mol